Calculated geometry and vibrations (gas phase, Å, at the energy minimum)

c1cncc(CCC[C@@H]2CCS[C@H]3CCCC[C@@H]23)c1, C17H25NS:

Vibrational wavenumbers, cm⁻¹: 6, 21, 32, 62, 78, 133, 152, 168, 174, 208, 223, 271, 277, 314, 342, 355, 356, 405, 408, 436, 463, 477, 511, 526, 558, 593, 636, 654, 698, 713, 727, 762, 781, 802, 825, 840, 853, 876, 877, 912, 929, 938, 946, 958, 964, 974, 1000, 1004, 1035, 1042, 1049, 1057, 1061, 1067, 1082, 1090, 1110, 1115, 1122, 1138, 1158, 1170, 1182, 1200, 1212, 1226, 1246, 1247, 1251, 1272, 1280, 1304, 1307, 1311, 1317, 1338, 1345, 1351, 1363, 1369, 1377, 1378, 1385, 1386, 1394, 1397, 1403, 1418, 1458, 1480, 1484, 1487, 1488, 1489, 1493, 1496, 1504, 1505, 1514, 1620, 1641, 2993, 2999, 3010, 3012, 3014, 3026, 3027, 3032, 3036, 3037, 3038, 3050, 3063, 3072, 3074, 3078, 3078, 3084, 3087, 3089, 3108, 3152, 3168, 3175, 3206
Zero-point energy: 1029.6 kJ/mol
Entropy at 298.15 K (vibrations below 60 cm^-1 counted as 60): 557.1 J/(mol K)
Rotational constants (GHz): 0.545, 0.197, 0.194

44
c1cncc(CCC[C@@H]2CCS[C@H]3CCCC[C@@H]23)c1 C17H25NS
C 0.2439 4.3793 0.2675
C 0.2141 4.7063 -1.0837
N 1.0019 4.1318 -1.9943
C 1.8501 3.1969 -1.5597
C 1.9639 2.7836 -0.2335
C 2.9056 1.6819 0.1639
C 2.1689 0.3725 0.4649
C 1.4156 -0.1621 -0.7461
C 0.7523 -1.5269 -0.5340
C 0.2344 -2.0833 -1.8656
C -0.9288 -1.2894 -2.4430
S -2.3705 -1.3032 -1.3521
C -1.5654 -0.6748 0.1546
C -2.5943 -0.6491 1.2847
C -2.9766 -2.0460 1.7636
C -1.7381 -2.8407 2.1625
C -0.7380 -2.9042 1.0123
C -0.3366 -1.5029 0.5517
C 1.1310 3.4028 0.6956
H -0.4118 4.8837 0.9625
H -0.4684 5.4616 -1.4512
H 2.4835 2.7442 -2.3148
H 3.6262 1.5164 -0.6396
H 3.4727 1.9881 1.0448
H 2.8905 -0.3748 0.8053
H 1.4808 0.5459 1.2952
H 0.6761 0.5770 -1.0606
H 2.1207 -0.2526 -1.5795
H 1.5326 -2.2109 -0.1803
H -0.0772 -3.1210 -1.7409
H 1.0565 -2.0792 -2.5867
H -1.2681 -1.7287 -3.3801
H -0.6453 -0.2568 -2.6490
H -1.2595 0.3520 -0.0596
H -3.4781 -0.0945 0.9645
H -2.1517 -0.0948 2.1185
H -3.5032 -2.5745 0.9663
H -3.6661 -1.9675 2.6052
H -1.2647 -2.3613 3.0256
H -2.0193 -3.8475 2.4741
H -1.1853 -3.4539 0.1821
H 0.1589 -3.4486 1.3174
H 0.0855 -1.0000 1.4305
H 1.1814 3.1252 1.7413

c1cncc(CCC[C@@H]2CCS[C@H]3CCCC[C@H]23)c1, C17H25NS:

Vibrational wavenumbers, cm⁻¹: 14, 26, 30, 58, 79, 113, 123, 168, 183, 217, 250, 280, 301, 322, 342, 350, 355, 373, 397, 409, 431, 472, 493, 506, 558, 590, 636, 637, 700, 727, 753, 762, 798, 804, 820, 850, 865, 870, 880, 899, 922, 946, 954, 968, 977, 980, 1002, 1004, 1023, 1042, 1050, 1061, 1066, 1069, 1087, 1097, 1106, 1121, 1125, 1140, 1148, 1157, 1195, 1206, 1216, 1233, 1244, 1250, 1256, 1267, 1277, 1298, 1304, 1309, 1324, 1331, 1337, 1356, 1364, 1372, 1375, 1380, 1382, 1385, 1387, 1394, 1408, 1417, 1458, 1473, 1488, 1489, 1491, 1492, 1496, 1496, 1507, 1510, 1515, 1620, 1641, 2988, 2998, 3015, 3018, 3020, 3022, 3024, 3027, 3033, 3035, 3036, 3048, 3064, 3069, 3076, 3077, 3079, 3080, 3084, 3091, 3103, 3151, 3169, 3176, 3205
Zero-point energy: 1029.4 kJ/mol
Entropy at 298.15 K (vibrations below 60 cm^-1 counted as 60): 560.5 J/(mol K)
Rotational constants (GHz): 0.544, 0.191, 0.158

44
c1cncc(CCC[C@@H]2CCS[C@H]3CCCC[C@H]23)c1 C17H25NS
C 0.9412 -1.9736 -4.3283
C 1.9719 -2.6538 -3.6889
N 2.7742 -2.0874 -2.7862
C 2.5528 -0.8023 -2.4990
C 1.5490 -0.0228 -3.0710
C 1.3386 1.4073 -2.6602
C 0.0713 1.6032 -1.8215
C 0.1081 0.8319 -0.5078
C -1.2319 0.8193 0.2355
C -1.7572 2.2262 0.5324
C -0.8603 3.0048 1.4816
S -0.7454 2.2162 3.1032
C -0.2945 0.5275 2.6124
C -0.3657 -0.3269 3.8766
C -0.0274 -1.7846 3.5860
C -0.9393 -2.3440 2.5009
C -0.8440 -1.4922 1.2412
C -1.2065 -0.0310 1.5180
C 0.7285 -0.6400 -4.0123
H 0.3266 -2.4811 -5.0574
H 2.1630 -3.6956 -3.9105
H 3.2182 -0.3601 -1.7654
H 2.2063 1.7484 -2.0908
H 1.2777 2.0344 -3.5517
H -0.0564 2.6709 -1.6344
H -0.7978 1.2815 -2.4042
H 0.9008 1.2422 0.1245
H 0.3951 -0.1981 -0.7238
H -1.9554 0.3404 -0.4350
H -2.7502 2.1463 0.9797
H -1.8691 2.7870 -0.3980
H -1.2701 3.9953 1.6764
H 0.1392 3.1402 1.0663
H 0.7396 0.5378 2.2552
H 0.3065 0.0828 4.6325
H -1.3807 -0.2610 4.2797
H -0.1107 -2.3727 4.5009
H 1.0124 -1.8573 3.2541
H -0.6749 -3.3784 2.2771
H -1.9721 -2.3475 2.8619
H 0.1779 -1.5561 0.8578
H -1.4998 -1.8821 0.4585
H -2.2250 -0.0143 1.9267
H -0.0648 -0.0807 -4.4928

c1cncc(CCCc2ncsn2)c1, C10H11N3S:

Vibrational wavenumbers, cm⁻¹: 27, 35, 50, 82, 96, 200, 215, 323, 346, 374, 409, 427, 500, 512, 577, 612, 636, 690, 728, 737, 792, 805, 825, 850, 857, 876, 887, 948, 952, 974, 996, 1010, 1032, 1045, 1063, 1096, 1137, 1165, 1174, 1219, 1250, 1254, 1273, 1299, 1337, 1345, 1373, 1379, 1388, 1430, 1461, 1484, 1491, 1495, 1514, 1529, 1621, 1642, 3039, 3044, 3065, 3085, 3095, 3124, 3146, 3173, 3180, 3205, 3231
Zero-point energy: 521.8 kJ/mol
Entropy at 298.15 K (vibrations below 60 cm^-1 counted as 60): 461.5 J/(mol K)
Rotational constants (GHz): 1.475, 0.322, 0.283

25
c1cncc(CCCc2ncsn2)c1 C10H11N3S
C 2.7213 1.3027 -0.6874
C 3.2959 1.9028 0.4253
N 2.9111 1.6467 1.6786
C 1.9215 0.7671 1.8393
C 1.2705 0.1047 0.7979
C 0.1403 -0.8432 1.0881
C -1.2106 -0.1347 1.2310
C -1.6916 0.5229 -0.0640
C -1.9710 -0.4915 -1.1238
N -3.0069 -1.3772 -0.9575
C -3.0420 -2.1717 -1.9931
S -1.8184 -1.8199 -3.1245
N -1.2314 -0.5811 -2.2104
C 1.6926 0.3890 -0.4980
H 3.0737 1.5470 -1.6791
H 4.1007 2.6174 0.3115
H 1.6282 0.5689 2.8649
H 0.3507 -1.3801 2.0143
H 0.0797 -1.5915 0.2949
H -1.9620 -0.8548 1.5577
H -1.1340 0.6310 2.0049
H -2.6138 1.0699 0.1329
H -0.9519 1.2274 -0.4399
H -3.7664 -2.9611 -2.1209
H 1.2139 -0.0906 -1.3426

c1cncc(CCc2ccncn2)c1, C11H11N3:

Vibrational wavenumbers, cm⁻¹: 25, 33, 43, 117, 125, 220, 331, 338, 374, 379, 408, 497, 526, 558, 611, 636, 684, 729, 779, 796, 807, 819, 845, 940, 951, 972, 977, 984, 1005, 1008, 1021, 1024, 1045, 1062, 1100, 1128, 1152, 1187, 1210, 1224, 1233, 1248, 1269, 1277, 1335, 1364, 1372, 1381, 1422, 1460, 1485, 1495, 1510, 1514, 1602, 1621, 1631, 1642, 3053, 3056, 3103, 3114, 3145, 3174, 3178, 3179, 3187, 3206, 3207
Zero-point energy: 533.1 kJ/mol
Entropy at 298.15 K (vibrations below 60 cm^-1 counted as 60): 443.1 J/(mol K)
Rotational constants (GHz): 1.292, 0.497, 0.432

25
c1cncc(CCc2ccncn2)c1 C11H11N3
C -0.8355 -2.1706 1.3919
C -0.0612 -3.2179 0.9086
N 1.1860 -3.0617 0.4568
C 1.6882 -1.8261 0.4803
C 1.0036 -0.7007 0.9387
C 1.6315 0.6622 0.8697
C 1.4608 1.3055 -0.5169
C 0.0101 1.4793 -0.8504
C -0.6325 0.7146 -1.8169
C -1.9919 0.9198 -1.9921
N -2.6794 1.8146 -1.2794
C -1.9664 2.4995 -0.3856
N -0.6661 2.3805 -0.1257
C -0.2938 -0.8926 1.4047
H -1.8379 -2.3556 1.7499
H -0.4528 -4.2263 0.8848
H 2.7048 -1.7225 0.1153
H 1.1758 1.3186 1.6105
H 2.6959 0.5936 1.0964
H 1.9434 0.6872 -1.2743
H 1.9391 2.2850 -0.5143
H -0.0948 -0.0198 -2.3990
H -2.5532 0.3488 -2.7202
H -2.5057 3.2354 0.1964
H -0.8680 -0.0509 1.7708

c1cncc(CNC2CCC2)c1, C10H14N2:

Vibrational wavenumbers, cm⁻¹: 26, 42, 61, 144, 169, 206, 288, 348, 405, 442, 451, 502, 609, 613, 641, 727, 744, 793, 795, 810, 870, 908, 934, 946, 953, 968, 983, 1008, 1013, 1043, 1055, 1067, 1072, 1129, 1148, 1191, 1196, 1214, 1236, 1250, 1252, 1260, 1263, 1272, 1295, 1303, 1352, 1372, 1399, 1460, 1479, 1490, 1497, 1506, 1516, 1520, 1623, 1642, 2968, 3044, 3048, 3060, 3064, 3074, 3114, 3122, 3137, 3152, 3173, 3190, 3206, 3516
Zero-point energy: 594.4 kJ/mol
Entropy at 298.15 K (vibrations below 60 cm^-1 counted as 60): 430.7 J/(mol K)
Rotational constants (GHz): 2.030, 0.485, 0.472

26
c1cncc(CNC2CCC2)c1 C10H14N2
C -1.5595 -0.8090 2.9942
C -1.9481 -2.0975 2.6388
N -1.3299 -2.8205 1.7049
C -0.2816 -2.2550 1.0979
C 0.1991 -0.9813 1.3813
C 1.4027 -0.4255 0.6681
N 1.1439 0.9188 0.1644
C 0.2488 0.9288 -0.9684
C 0.0817 2.2571 -1.7197
C -0.0781 1.4393 -3.0206
C 0.6355 0.2629 -2.3182
C -0.4695 -0.2417 2.3537
H -2.1044 -0.2696 3.7556
H -2.7947 -2.5682 3.1220
H 0.2042 -2.8542 0.3355
H 2.2382 -0.3628 1.3673
H 1.6955 -1.1267 -0.1255
H 2.0203 1.3495 -0.1028
H -0.7236 0.5529 -0.6437
H -0.7200 2.9245 -1.4135
H 1.0249 2.8063 -1.7219
H 0.3719 1.8364 -3.9264
H -1.1235 1.2068 -3.2146
H 1.7157 0.3148 -2.4684
H 0.2890 -0.7481 -2.5226
H -0.1385 0.7622 2.5824

c1cncc(CN[C@@H]2CCc3cnoc3CC2)c1, C14H17N3O:

Vibrational wavenumbers, cm⁻¹: 18, 25, 29, 52, 132, 143, 183, 212, 238, 257, 302, 325, 336, 374, 406, 420, 453, 468, 500, 552, 607, 624, 639, 646, 675, 725, 727, 749, 801, 822, 853, 862, 899, 912, 930, 938, 946, 954, 969, 994, 1008, 1018, 1040, 1051, 1056, 1064, 1098, 1116, 1130, 1142, 1171, 1181, 1190, 1213, 1223, 1248, 1253, 1260, 1282, 1286, 1304, 1325, 1340, 1349, 1365, 1383, 1389, 1396, 1412, 1439, 1461, 1480, 1484, 1492, 1496, 1498, 1507, 1518, 1523, 1623, 1642, 1683, 2973, 3011, 3018, 3023, 3027, 3034, 3065, 3075, 3079, 3094, 3102, 3150, 3174, 3190, 3207, 3238, 3512
Zero-point energy: 776.4 kJ/mol
Entropy at 298.15 K (vibrations below 60 cm^-1 counted as 60): 513.0 J/(mol K)
Rotational constants (GHz): 0.943, 0.193, 0.191

35
c1cncc(CN[C@@H]2CCc3cnoc3CC2)c1 C14H17N3O
C 2.0197 2.3408 2.9705
C 2.3052 3.4210 2.1395
N 1.4831 3.8484 1.1815
C 0.3300 3.1878 1.0345
C -0.0583 2.1002 1.8090
C -1.3757 1.4080 1.5786
N -1.1881 -0.0319 1.4541
C -0.5443 -0.4638 0.2083
C -1.4880 -0.3351 -0.9945
C -0.8260 -0.3951 -2.3718
C -0.2712 -1.7386 -2.7131
C -0.4163 -2.5012 -3.9022
N 0.2104 -3.6477 -3.8456
O 0.8020 -3.6763 -2.5853
C 0.5038 -2.5365 -1.9341
C 1.0405 -2.3622 -0.5608
C -0.0047 -1.8755 0.4426
C 0.8202 1.6688 2.8001
H 2.7281 2.0392 3.7285
H 3.2362 3.9625 2.2446
H -0.3225 3.5460 0.2456
H -2.0283 1.5758 2.4370
H -1.8660 1.8728 0.7131
H -2.0788 -0.5037 1.5552
H 0.3098 0.2060 0.0571
H -2.0039 0.6240 -0.9174
H -2.2519 -1.1157 -0.9234
H -0.0359 0.3602 -2.4164
H -1.5578 -0.1155 -3.1305
H -0.9615 -2.2522 -4.7987
H 1.8712 -1.6514 -0.5869
H 1.4508 -3.3163 -0.2322
H -0.8408 -2.5806 0.4700
H 0.4481 -1.8758 1.4339
H 0.5612 0.8136 3.4092